**Reaction enthalpies from bond strengths (calculated, isolated molecules, 298.15 K, bond dissociation enthalpies in kcal/mol, machine-learned potential, ±0.6 kcal/mol)**

CC(=O)Nc1cc(C(F)(F)F)n[nH]1 + [H][H] → Nc1cc(C(F)(F)F)n[nH]1 + CC=O
Broken: N-C in CC(=O)Nc1cc(C(F)(F)F)n[nH]1 81.6, H-H in [H][H] 104.1
Formed: N-H in Nc1cc(C(F)(F)F)n[nH]1 85.8, C-H in CC=O 89.1
ΔH = 185.7 - 174.9 = 10.8 kcal/mol